Heats of reaction, computed (isolated molecules, 298.15 K, from a machine-learned potential, ±4 kJ/mol):

reaction                                               heat of reaction (kJ/mol)  Gibbs energy of reaction (kJ/mol)
C#CCC=C=CCc1ccc(OC)cc1 + O ⇌ C#CCC(O)C=CCc1ccc(OC)cc1  -97                        -48